# Bonds broken and formed (calculated, gas phase, 298.15 K, bond dissociation enthalpies in kcal/mol, machine-learned potential, ±0.5 kcal/mol)

CC(=O)OC(C)CF + F → CC(=O)OC(C)C(F)F + [H][H]
Broken: C-H in CC(=O)OC(C)CF 99.8, F-H in F 136.3
Formed: C-F in CC(=O)OC(C)C(F)F 120.2, H-H in [H][H] 104.1
ΔH = 236.1 - 224.3 = 11.8 kcal/mol

C#Cc1ccncc1N(C)C + [H][H] → CNC + C#Cc1ccncc1
Broken: N-C in C#Cc1ccncc1N(C)C 95.2, H-H in [H][H] 104.1
Formed: N-H in CNC 93.8, C-H in C#Cc1ccncc1 114.5
ΔH = 199.3 - 208.3 = -9.0 kcal/mol

COC(=O)c1coc(Br)n1 + OO → Oc1coc(Br)n1 + COC(=O)O
Broken: C-C in COC(=O)c1coc(Br)n1 112.0, O-O in OO 50.1
Formed: C-O in Oc1coc(Br)n1 118.1, C-O in COC(=O)O 111.9
ΔH = 162.1 - 230.0 = -67.9 kcal/mol

CC(=O)COS(C)(=O)=O + [H][H] → CC=O + COS(C)(=O)=O
Broken: C-C in CC(=O)COS(C)(=O)=O 82.9, H-H in [H][H] 104.1
Formed: C-H in CC=O 89.1, C-H in COS(C)(=O)=O 100.1
ΔH = 187.0 - 189.2 = -2.2 kcal/mol